Calculated conformers of CC#CCC(=N)OC(F)(F)F (isolated molecules, atoms numbered as in the SMILES, hydrogens last, ±0.1 kcal/mol):

conformer	shape	relative energy (kcal/mol)
1	C3-C4-C5-N6 0°; C4-C5-O7-C8 -180°; C5-O7-C8-F9 180°	0.00
2	C3-C4-C5-N6 -116°; C4-C5-O7-C8 -177°; C5-O7-C8-F9 179°	2.84
3	C3-C4-C5-N6 -121°; C4-C5-O7-C8 -177°; C5-O7-C8-F9 58°	2.85
4	C3-C4-C5-N6 0°; C4-C5-O7-C8 -41°; C5-O7-C8-F9 -167°	4.16